Calculated enthalpies of isomers (gas phase, 298.15 K, ±1 kJ/mol)

C9H13NO

isomer	enthalpy above the lowest of these (kJ/mol)
CO[C@H]1CCC=C[C@@H]1CC#N	0
CO[C@H]1CCC=C[C@H]1CC#N	5

C16H26N2O

isomer	enthalpy above the lowest of these (kJ/mol)
O=C(NC1CC1)[C@H]1CCC[C@@H]2CC[C@H]3CCCN[C@]321	0
O=C(NC1CC1)[C@H]1CCC[C@H]2CC[C@@H]3CCCN[C@@]321	10
O=C(NC1CC1)[C@H]1CCC[C@@H]2CC[C@H]3CCCN[C@@]321	102
O=C(NC1CC1)[C@H]1CCC[C@H]2CC[C@H]3CCCN[C@]231	39